# Reaction energies (computed, gas phase, 298.15 K, from a machine-learned potential, ±0.7 kcal/mol)

reaction: reaction enthalpy (kcal/mol)
Cc1cccc(N)c1 + ClCl (chlorine) = Nc1cccc(CCl)c1 + Cl (hydrogen chloride): -27.5
Cc1cccc(N)c1 + O[N+](=O)[O-] (nitric acid) = Cc1cccc(N)c1[N+](=O)[O-] + O (water): -29.9
Cc1cccc(O)c1 + ClCl (chlorine) = Cc1cc(O)cc(Cl)c1 + Cl (hydrogen chloride): -29.5
Cc1cccc(O)c1 + O[N+](=O)[O-] (nitric acid) = Cc1cc(O)ccc1[N+](=O)[O-] + O (water): -29.4
Cc1cccc(S)c1 + O[N+](=O)[O-] (nitric acid) = Cc1cc(S)ccc1[N+](=O)[O-] + O (water): -28.8
Cc1cccc(S)c1 + O[N+](=O)[O-] (nitric acid) = Cc1cc(S)cc([N+](=O)[O-])c1 + O (water): -30.3
Fc1cccc(Cl)c1 + O[N+](=O)[O-] (nitric acid) = O=[N+]([O-])c1c(F)cccc1Cl + O (water): -18.7
Fc1cccc(Cl)c1 + ClCl (chlorine) = Fc1ccc(Cl)c(Cl)c1 + Cl (hydrogen chloride): -26.4
Fc1cccc(S)c1 + ClCl (chlorine) = Fc1ccc(Cl)c(S)c1 + Cl (hydrogen chloride): -28.6
Fc1cccc(S)c1 + O[N+](=O)[O-] (nitric acid) = O=[N+]([O-])c1cc(F)cc(S)c1 + O (water): -28.5
NCc1cccc(F)c1 + ClCl (chlorine) = NCc1cccc(F)c1Cl + Cl (hydrogen chloride): -27.3
NCc1cccc(F)c1 + ClCl (chlorine) = NC(Cl)c1cccc(F)c1 + Cl (hydrogen chloride): -33.3
NCc1cccc(N)c1 + O[N+](=O)[O-] (nitric acid) = NCc1ccc([N+](=O)[O-])c(N)c1 + O (water): -32.8
NCc1cccc(N)c1 + ClCl (chlorine) = Nc1cccc(C(N)Cl)c1 + Cl (hydrogen chloride): -34.2
NCc1cccc(O)c1 + ClCl (chlorine) = NCc1cc(O)ccc1Cl + Cl (hydrogen chloride): -29.4
NCc1cccc(O)c1 + O[N+](=O)[O-] (nitric acid) = NCc1cccc(O)c1[N+](=O)[O-] + O (water): -30.5